# Heats of reaction, computed (gas phase, 298.15 K, from a machine-learned potential, ±3 kJ/mol)

reaction                                                                           type                                              ΔH (kJ/mol)  Gibbs energy of reaction (kJ/mol)
COC1CCCCC1C(N)=O + water, O -> COC1CCCCC1C(=O)O + ammonia, N                       hydrolysis of the C(=O)-N bond                    6.5          3.0
COC1CCCCC1C(N)=O + chlorine, ClCl -> COC1(Cl)CCCCC1C(N)=O + hydrogen chloride, Cl  chlorination of a saturated carbon                -141.6       -137.7
COC1CCCCC1C1CC1 + chlorine, ClCl -> COC1(Cl)CCCCC1C1CC1 + hydrogen chloride, Cl    chlorination of a saturated carbon                -146.5       -140.6
COC1CCCCC1C1CC1 + hydrogen, [H][H] -> CCCC1CCCCC1OC                                opening of the three-membered ring with hydrogen  -147.7       -117.2
COC1CCCCC1Cl -> COC1C=CCCC1 + hydrogen chloride, Cl                                loss of hydrogen chloride                         69.4         22.6
COC1CCCCC1Cl + chlorine, ClCl -> COC1C(Cl)CCCC1Cl + hydrogen chloride, Cl          chlorination of a saturated carbon                -126.7       -124.6